Computed bond dissociation enthalpies (gas phase, 298.15 K, ±0.5 kcal/mol)

**Cc1cnc(F)s1**

bond: radicals formed, bond dissociation enthalpy (kcal/mol)
C-F: Cc1cn[c]s1 + [F] (fluorine atom), 122.8
C-H: Cc1[c]nc(F)s1 + [H] (hydrogen atom), 115.0
C-C: [CH3] (methyl radical) + Fc1nc[c]s1, 109.9
C-H: [CH2]c1cnc(F)s1 + [H] (hydrogen atom), 88.2

**Cc1cncnc1CN**

C-H: Cc1cn[c]nc1CN + [H] (hydrogen atom), 108.8
C-H: Cc1[c]ncnc1CN + [H] (hydrogen atom), 106.8
C-C: [CH3] (methyl radical) + NCc1[c]cncn1, 105.0
N-H: Cc1cncnc1C[NH] + [H] (hydrogen atom), 100.0
C-C: Cc1[c]ncnc1 + [CH2]N, 91.7
C-H: [CH2]c1cncnc1CN + [H] (hydrogen atom), 90.6
C-N: [CH2]c1ncncc1C + [NH2] (amino radical), 75.4
C-H: Cc1cncnc1[CH]N + [H] (hydrogen atom), 74.9